# Computed conformers of C=C[C@@H](F)OC(=O)CC(=O)O (gas phase, atoms numbered as in the SMILES, hydrogens last, from a machine-learned potential, ±0.1 kcal/mol)

| conformer | shape | energy above the lowest (kcal/mol) |
| --- | --- | --- |
| 1 | C1-C2-C3-F4 120°; C2-C3-O5-C6 158°; C3-O5-C6-O7 1°; O5-C6-C8-C9 80°; C6-C8-C9-O10 3° | 0.00 |
| 2 | C1-C2-C3-F4 5°; C2-C3-O5-C6 154°; C3-O5-C6-O7 2°; O5-C6-C8-C9 76°; C6-C8-C9-O10 4° | 0.02 |
| 3 | C1-C2-C3-F4 -139°; C2-C3-O5-C6 145°; C3-O5-C6-O7 1°; O5-C6-C8-C9 70°; C6-C8-C9-O10 1° | 0.05 |